Conformers (calculated, isolated molecules, atoms numbered as in the SMILES, hydrogens last, machine-learned potential, ±0.4 kJ/mol)

C=C[C@H](OC(=O)CS(C)(=O)=O)[N+](=O)[O-]:

conformer	shape	ΔE (kJ/mol)
1	C1-C2-C3-O4 -8°; C2-C3-O4-C5 166°; C3-O4-C5-O6 -1°; O4-C5-C7-S8 102°; C5-C7-S8-C9 72°	0.00
2	C1-C2-C3-O4 -134°; C2-C3-O4-C5 171°; C3-O4-C5-O6 0°; O4-C5-C7-S8 108°; C5-C7-S8-C9 71°	1.65
3	C1-C2-C3-O4 3°; C2-C3-O4-C5 171°; C3-O4-C5-O6 1°; O4-C5-C7-S8 -40°; C5-C7-S8-C9 -52°	2.05

C=C[C@H](OC(=O)CS(C)(=O)=O)c1ccc(C)cc1:

conformer	shape	ΔE (kJ/mol)
1	C1-C2-C3-O4 -123°; C2-C3-O4-C5 167°; C3-O4-C5-O6 -7°; O4-C5-C7-S8 -88°; C5-C7-S8-C9 -52°	0.00
2	C1-C2-C3-O4 4°; C2-C3-O4-C5 167°; C3-O4-C5-O6 -10°; O4-C5-C7-S8 -82°; C5-C7-S8-C9 -49°	0.23
3	C1-C2-C3-O4 -1°; C2-C3-O4-C5 147°; C3-O4-C5-O6 -8°; O4-C5-C7-S8 -88°; C5-C7-S8-C9 61°	5.18
4	C1-C2-C3-O4 4°; C2-C3-O4-C5 90°; C3-O4-C5-O6 -1°; O4-C5-C7-S8 -112°; C5-C7-S8-C9 -69°	6.49
5	C1-C2-C3-O4 -12°; C2-C3-O4-C5 138°; C3-O4-C5-O6 0°; O4-C5-C7-S8 38°; C5-C7-S8-C9 -76°	6.56